# Calculated reaction enthalpies from bond strengths (isolated molecules, 298.15 K, bond dissociation enthalpies in kcal/mol, from a machine-learned potential, ±0.5 kcal/mol)

CC(C)(C)C1C=CC=C1 + Cl -> ClC1C=CC=C1 + CC(C)C; broken C-C in CC(C)(C)C1C=CC=C1 67.8, Cl-H in Cl 103.0; formed C-Cl in ClC1C=CC=C1 63.6, C-H in CC(C)C 96.8; ΔH 170.8 - 160.4 = 10.4 kcal/mol

CCC1C=CC=C1 + CCl -> C + CC(Cl)C1C=CC=C1; broken H-C in CCC1C=CC=C1 99.0, C-Cl in CCl 83.6; formed H-C in C 104.7, C-Cl in CC(Cl)C1C=CC=C1 85.4; ΔH 182.6 - 190.1 = -7.5 kcal/mol

Cc1ccc(C2C=CC=C2)cc1 + N -> NC1C=CC=C1 + Cc1ccccc1; broken C-C in Cc1ccc(C2C=CC=C2)cc1 84.3, N-H in N 107.2; formed C-N in NC1C=CC=C1 65.7, C-H in Cc1ccccc1 112.9; ΔH 191.5 - 178.6 = 12.9 kcal/mol

Clc1ccc(C2C=CC=C2)cc1 + Br -> Clc1ccc(Br)cc1 + C1=CCC=C1; broken C-C in Clc1ccc(C2C=CC=C2)cc1 84.9, Br-H in Br 87.2; formed C-Br in Clc1ccc(Br)cc1 82.1, C-H in C1=CCC=C1 82.7; ΔH 172.1 - 164.8 = 7.3 kcal/mol